Conformers, computed (isolated molecules, atoms numbered as in the SMILES, hydrogens last, ±0.1 kcal/mol):

C=C[C@@](CN)(c1conc1CCO)[C@@]12CCOCC[C@H]1SCNC2:

| conformer | shape | energy above the lowest (kcal/mol) |
| --- | --- | --- |
| 1 | C1-C2-C3-C4 -5°; C2-C3-C4-N5 71°; C3-C4-N5-H30 82°; C2-C3-C6-C7 22°; N9-C10-C11-C12 51°; C3 on C14 axial; C15 on C14 equatorial; C19 on C20 equatorial; hydrogen bond O13-H···N9 2.05 Å | 0.00 |
| 2 | C1-C2-C3-C4 -134°; C2-C3-C4-N5 159°; C3-C4-N5-H30 -87°; C2-C3-C6-C7 103°; N9-C10-C11-C12 47°; C3 on C14 axial; C15 on C14 equatorial; C19 on C20 equatorial; hydrogen bond N5-H···O13 2.26 Å; hydrogen bond N23-H···N5 2.00 Å | 1.64 |
| 3 | C1-C2-C3-C4 -55°; C2-C3-C4-N5 175°; C3-C4-N5-H30 91°; C2-C3-C6-C7 -144°; N9-C10-C11-C12 15°; hydrogen bond O13-H···N9 2.25 Å | 2.15 |
| 4 | C1-C2-C3-C4 -126°; C2-C3-C4-N5 166°; C3-C4-N5-H30 -142°; C2-C3-C6-C7 104°; N9-C10-C11-C12 -11°; hydrogen bond O13-H···N9 2.12 Å | 2.40 |
| 5 | C1-C2-C3-C4 3°; C2-C3-C4-N5 73°; C3-C4-N5-H30 -171°; C2-C3-C6-C7 -156°; N9-C10-C11-C12 0°; C3 on C14 axial; C15 on C14 equatorial; C19 on C20 equatorial; hydrogen bond O13-H···N9 2.14 Å | 3.00 |

C=C[C@@H](CO)C(=O)c1nnsn1:

| conformer | shape | energy above the lowest (kcal/mol) |
| --- | --- | --- |
| 1 | C1-C2-C3-C4 -79°; C2-C3-C4-O5 -176°; C3-C4-O5-H19 -73°; C2-C3-C6-O7 -114°; C3-C6-C8-N9 12°; hydrogen bond O5-H···O7 2.28 Å | 0.00 |
| 2 | C1-C2-C3-C4 125°; C2-C3-C4-O5 178°; C3-C4-O5-H19 -75°; C2-C3-C6-O7 -105°; C3-C6-C8-N9 -163°; hydrogen bond O5-H···O7 2.29 Å | 0.21 |
| 3 | C1-C2-C3-C4 116°; C2-C3-C4-O5 -66°; C3-C4-O5-H19 56°; C2-C3-C6-O7 -102°; C3-C6-C8-N9 14° | 1.37 |
| 4 | C1-C2-C3-C4 113°; C2-C3-C4-O5 179°; C3-C4-O5-H19 -168°; C2-C3-C6-O7 -56°; C3-C6-C8-N9 173° | 1.92 |
| 5 | C1-C2-C3-C4 126°; C2-C3-C4-O5 168°; C3-C4-O5-H19 62°; C2-C3-C6-O7 115°; C3-C6-C8-N9 6° | 2.41 |

C=C[C@@H](CO)[C@@]1(CO[Si](C)(C)C)[C@@H]2NCN[C@@H]21:

| conformer | shape | energy above the lowest (kcal/mol) |
| --- | --- | --- |
| 1 | C1-C2-C3-C4 -127°; C2-C3-C4-O5 -178°; C3-C4-O5-H24 -72°; C2-C3-C6-C7 -75°; C3-C6-C7-O8 -85°; hydrogen bond O5-H···O8 2.00 Å | 0.00 |
| 2 | C1-C2-C3-C4 114°; C2-C3-C4-O5 178°; C3-C4-O5-H24 -69°; C2-C3-C6-C7 -75°; C3-C6-C7-O8 -85°; hydrogen bond O5-H···O8 2.00 Å | 0.10 |
| 3 | C1-C2-C3-C4 119°; C2-C3-C4-O5 -167°; C3-C4-O5-H24 -66°; C2-C3-C6-C7 166°; C3-C6-C7-O8 89°; hydrogen bond O5-H···O8 1.83 Å; hydrogen bond N14-H···O8 2.29 Å | 1.67 |
| 4 | C1-C2-C3-C4 115°; C2-C3-C4-O5 177°; C3-C4-O5-H24 -73°; C2-C3-C6-C7 -73°; C3-C6-C7-O8 -75°; hydrogen bond O5-H···O8 1.96 Å | 2.06 |
| 5 | C1-C2-C3-C4 122°; C2-C3-C4-O5 47°; C3-C4-O5-H24 37°; C2-C3-C6-C7 -83°; C3-C6-C7-O8 45°; hydrogen bond O5-H···O8 1.85 Å | 3.74 |

C=C[C@@H](CO)[C@]1(CO[Si](C)(C)C)[C@@H]2NCN[C@@H]21:

| conformer | shape | energy above the lowest (kcal/mol) |
| --- | --- | --- |
| 1 | C1-C2-C3-C4 102°; C2-C3-C4-O5 -65°; C3-C4-O5-H24 54°; C2-C3-C6-C7 -81°; C3-C6-C7-O8 58° | 0.00 |
| 2 | C1-C2-C3-C4 107°; C2-C3-C4-O5 -70°; C3-C4-O5-H24 59°; C2-C3-C6-C7 -49°; C3-C6-C7-O8 -57° | 0.68 |
| 3 | C1-C2-C3-C4 131°; C2-C3-C4-O5 -174°; C3-C4-O5-H24 177°; C2-C3-C6-C7 -69°; C3-C6-C7-O8 50° | 2.67 |
| 4 | C1-C2-C3-C4 98°; C2-C3-C4-O5 48°; C3-C4-O5-H24 -72°; C2-C3-C6-C7 -81°; C3-C6-C7-O8 -80° | 2.83 |
| 5 | C1-C2-C3-C4 6°; C2-C3-C4-O5 -69°; C3-C4-O5-H24 -63°; C2-C3-C6-C7 -63°; C3-C6-C7-O8 -179° | 3.41 |

C=C[C@@H](CO)[C@@H]1[C@@H](C)[C@@H](C(C)(C)CS)C[C@]1(/C=N/O)NC(C)=O:

| conformer | shape | energy above the lowest (kcal/mol) |
| --- | --- | --- |
| 1 | C1-C2-C3-C4 -1°; C2-C3-C4-O5 -170°; C3-C4-O5-H30 -78°; C2-C3-C6-C7 61°; C7-C9-C10-C11 69°; hydrogen bond O5-H···N18 1.94 Å | 0.00 |
| 2 | C1-C2-C3-C4 98°; C2-C3-C4-O5 64°; C3-C4-O5-H30 -68°; C2-C3-C6-C7 174°; C7-C9-C10-C11 74° | 4.58 |
| 3 | C1-C2-C3-C4 16°; C2-C3-C4-O5 66°; C3-C4-O5-H30 -50°; C2-C3-C6-C7 174°; C7-C9-C10-C11 -168° | 4.93 |
| 4 | C1-C2-C3-C4 102°; C2-C3-C4-O5 -169°; C3-C4-O5-H30 173°; C2-C3-C6-C7 172°; C7-C9-C10-C11 -163° | 6.58 |
| 5 | C1-C2-C3-C4 108°; C2-C3-C4-O5 -65°; C3-C4-O5-H30 47°; C2-C3-C6-C7 -73°; C7-C9-C10-C11 78° | 7.14 |

C=C[C@@H](CO)[C@@H]1[C@@H](C)[C@H](C(C)(C)CS)C[C@@]1(/C=N\O)NC(C)=O:

| conformer | shape | energy above the lowest (kcal/mol) |
| --- | --- | --- |
| 1 | C1-C2-C3-C4 -10°; C2-C3-C4-O5 -166°; C3-C4-O5-H30 -80°; C2-C3-C6-C7 67°; C7-C9-C10-C11 -66°; hydrogen bond O5-H···O23 1.92 Å; hydrogen bond N20-H···O19 2.04 Å | 0.00 |
| 2 | C1-C2-C3-C4 114°; C2-C3-C4-O5 -179°; C3-C4-O5-H30 166°; C2-C3-C6-C7 50°; C7-C9-C10-C11 -46°; hydrogen bond N20-H···O5 2.02 Å | 1.41 |
| 3 | C1-C2-C3-C4 125°; C2-C3-C4-O5 -52°; C3-C4-O5-H30 -55°; C2-C3-C6-C7 75°; C7-C9-C10-C11 -58° | 2.63 |
| 4 | C1-C2-C3-C4 -18°; C2-C3-C4-O5 -176°; C3-C4-O5-H30 63°; C2-C3-C6-C7 43°; C7-C9-C10-C11 -66°; hydrogen bond N20-H···O5 1.96 Å | 2.88 |
| 5 | C1-C2-C3-C4 -8°; C2-C3-C4-O5 -64°; C3-C4-O5-H30 -57°; C2-C3-C6-C7 71°; C7-C9-C10-C11 -178° | 4.16 |